# Deprotonation enthalpies, computed (isolated molecules, 298.15 K, ±0.5 kcal/mol)

## O=S(=O)(CCc1ccccc1)NCC(F)(F)F

{"ion_formed": "O=S(=O)(CCc1ccccc1)[N-]CC(F)(F)F", "atom": "N", "deprotonation_enthalpy_kcal_per_mol": 335.1}
{"ion_formed": "O=S(=O)([CH-]Cc1ccccc1)NCC(F)(F)F", "atom": "C", "deprotonation_enthalpy_kcal_per_mol": 357.7}

## O=S(=O)(CCc1ccccc1)NCO

{"ion_formed": "O=S(=O)(CCc1ccccc1)[N-]CO", "atom": "N", "deprotonation_enthalpy_kcal_per_mol": 340.4}
{"ion_formed": "O=S(=O)(CCc1ccccc1)NC[O-]", "atom": "O", "deprotonation_enthalpy_kcal_per_mol": 351.1}
{"ion_formed": "O=S(=O)([CH-]Cc1ccccc1)NCO", "atom": "C", "deprotonation_enthalpy_kcal_per_mol": 360.7}

## O=S(=O)(CCc1ccccc1)NCS

{"ion_formed": "O=S(=O)(CCc1ccccc1)NC[S-]", "atom": "S", "deprotonation_enthalpy_kcal_per_mol": 330.9}
{"ion_formed": "O=S(=O)(CCc1ccccc1)[N-]CS", "atom": "N", "deprotonation_enthalpy_kcal_per_mol": 338.4}
{"ion_formed": "O=S(=O)([CH-]Cc1ccccc1)NCS", "atom": "C", "deprotonation_enthalpy_kcal_per_mol": 360.8}

## O=S(=O)(CCl)NCC1CC1

{"ion_formed": "O=S(=O)(CCl)[N-]CC1CC1", "atom": "N", "deprotonation_enthalpy_kcal_per_mol": 340.0}
{"ion_formed": "O=S(=O)([CH-]Cl)NCC1CC1", "atom": "C", "deprotonation_enthalpy_kcal_per_mol": 357.6}

## O=S(=O)(CCl)NCCc1ccccc1

{"ion_formed": "O=S(=O)(CCl)[N-]CCc1ccccc1", "atom": "N", "deprotonation_enthalpy_kcal_per_mol": 338.6}
{"ion_formed": "O=S(=O)([CH-]Cl)NCCc1ccccc1", "atom": "C", "deprotonation_enthalpy_kcal_per_mol": 358.2}

## O=S(=O)(CCl)NCS

{"ion_formed": "O=S(=O)(CCl)NC[S-]", "atom": "S", "deprotonation_enthalpy_kcal_per_mol": 330.1}
{"ion_formed": "O=S(=O)(CCl)[N-]CS", "atom": "N", "deprotonation_enthalpy_kcal_per_mol": 332.3}
{"ion_formed": "O=S(=O)([CH-]Cl)NCS", "atom": "C", "deprotonation_enthalpy_kcal_per_mol": 352.8}

## O=S(=O)(CCl)NCc1ccccc1

{"ion_formed": "O=S(=O)(CCl)[N-]Cc1ccccc1", "atom": "N", "deprotonation_enthalpy_kcal_per_mol": 338.0}
{"ion_formed": "O=S(=O)([CH-]Cl)NCc1ccccc1", "atom": "C", "deprotonation_enthalpy_kcal_per_mol": 356.7}

## O=S(=O)(CF)NCC(F)(F)F

{"ion_formed": "O=S(=O)(CF)[N-]CC(F)(F)F", "atom": "N", "deprotonation_enthalpy_kcal_per_mol": 329.8}
{"ion_formed": "O=S(=O)([CH-]F)NCC(F)(F)F", "atom": "C", "deprotonation_enthalpy_kcal_per_mol": 358.5}

## O=S(=O)(CF)NCC1CC1

{"ion_formed": "O=S(=O)(CF)[N-]CC1CC1", "atom": "N", "deprotonation_enthalpy_kcal_per_mol": 341.0}
{"ion_formed": "O=S(=O)([CH-]F)NCC1CC1", "atom": "C", "deprotonation_enthalpy_kcal_per_mol": 366.6}

## O=S(=O)(CF)NCF

{"ion_formed": "O=S(=O)(CF)[N-]CF", "atom": "N", "deprotonation_enthalpy_kcal_per_mol": 332.5}
{"ion_formed": "O=S(=O)([CH-]F)NCF", "atom": "C", "deprotonation_enthalpy_kcal_per_mol": 363.9}

## O=S(=O)(CO)NCCO

{"ion_formed": "O=S(=O)(C[O-])NCCO", "atom": "O", "deprotonation_enthalpy_kcal_per_mol": 333.6}
{"ion_formed": "O=S(=O)(CO)[N-]CCO", "atom": "N", "deprotonation_enthalpy_kcal_per_mol": 334.2}
{"ion_formed": "O=S(=O)([CH-]O)NCCO", "atom": "C", "deprotonation_enthalpy_kcal_per_mol": 363.7}

## O=S(=O)(CO)NCCc1ccccc1

{"ion_formed": "O=S(=O)(CO)[N-]CCc1ccccc1", "atom": "N", "deprotonation_enthalpy_kcal_per_mol": 339.7}
{"ion_formed": "O=S(=O)(C[O-])NCCc1ccccc1", "atom": "O", "deprotonation_enthalpy_kcal_per_mol": 344.8}
{"ion_formed": "O=S(=O)([CH-]O)NCCc1ccccc1", "atom": "C", "deprotonation_enthalpy_kcal_per_mol": 369.9}